## Isomers, computed (gas phase, 298.15 K)

### C6H13BN2O4S (±0.01 eV)

isomer	relative enthalpy (eV)
CN(C)[C@@H](C(=O)[C@@H]1CS1)N(O)B(O)O	0.000
CN(C)[C@@H](C(=O)[C@H]1CS1)N(O)B(O)O	0.024

### C9H9F2N (±0.01 eV)

isomer	relative enthalpy (eV)
FC[C@@H]1N[C@H]1c1ccc(F)cc1	0.000
FC[C@@H]1N[C@@H]1c1ccc(F)cc1	0.019

### C9H21N3O2S2 (±0.011 eV)

isomer	relative enthalpy (eV)
CC[C@@]1(N(C)C)CNC[C@H](S)[C@H]1S(N)(=O)=O	0.000
CC[C@@]1(N(C)C)CNC[C@H](S)[C@@H]1S(N)(=O)=O	0.057
CC[C@@]1(N(C)C)CNC[C@@H](S)[C@@H]1S(N)(=O)=O	0.058
CC[C@@]1(N(C)C)CNC[C@@H](S)[C@H]1S(N)(=O)=O	0.095

### C3H9NSSi (±0.013 eV)

isomer	relative enthalpy (eV)
CS/C=N\C[SiH3]	0.000
CS[C@@H]1C[N@]1[SiH3]	0.129

### C3H8BrNO4S2 (±0.02 eV)

isomer	relative enthalpy (eV)
CS(=O)(=O)CS(=O)(=O)NCBr	0.000
CS(=O)(=O)CNS(=O)(=O)CBr	0.161

### C7H8N2O2 (±0.009 eV)

isomer	relative enthalpy (eV)
O/N=C\COc1ccccn1	0.000
O/N=C/COc1ccccn1	0.005

### C8H17N3O4 (±0.011 eV)

isomer	relative enthalpy (eV)
CN(CCO)[C@@H]1CC[C@](O)([N+](=O)[O-])[C@H]1N	0.000
CN(CCO)[C@@H]1CC[C@@](O)([N+](=O)[O-])[C@@H]1N	0.075
CN(CCO)[C@@H]1CC[C@@](O)([N+](=O)[O-])[C@H]1N	0.114
CN(CCO)[C@@H]1CC[C@](O)([N+](=O)[O-])[C@@H]1N	0.190

### C12H13FO2 (±0.011 eV)

isomer	relative enthalpy (eV)
O=C(/C=C/CF)OCCc1ccccc1	0.000
O=C(/C=C\CF)OCCc1ccccc1	0.027